Computed bonds broken and formed (isolated molecules, 298.15 K, bond dissociation enthalpies in kJ/mol, ±3 kJ/mol)

Oc1ccc2cccc(Cc3ccccc3)c2c1 + ClCl → Cl + Oc1ccc2cccc(Cc3ccc(Cl)cc3)c2c1: ΔH -124 kJ/mol
  broken: H-C in Oc1ccc2cccc(Cc3ccccc3)c2c1 472, Cl-Cl in ClCl 242
  formed: H-Cl in Cl 431, C-Cl in Oc1ccc2cccc(Cc3ccc(Cl)cc3)c2c1 407

COc1cc(F)ccn1 + CCl → COC + Fc1ccnc(Cl)c1: ΔH 53 kJ/mol
  broken: O-C in COc1cc(F)ccn1 439, C-Cl in CCl 350
  formed: O-C in COC 349, C-Cl in Fc1ccnc(Cl)c1 387